Conformers of CC#CC(=S)CCC(=O)O, calculated (gas phase, atoms numbered as in the SMILES, hydrogens last, machine-learned potential, ±0.1 kcal/mol)

| conformer | shape | energy above the lowest (kcal/mol) |
| --- | --- | --- |
| 1 | C3-C4-C6-C7 -68°; C4-C6-C7-C8 174°; C6-C7-C8-O9 -9°; C7-C8-O10-H18 179° | 0.00 |
| 2 | C3-C4-C6-C7 33°; C4-C6-C7-C8 63°; C6-C7-C8-O9 12°; C7-C8-O10-H18 -179° | 0.64 |
| 3 | C3-C4-C6-C7 -66°; C4-C6-C7-C8 177°; C6-C7-C8-O9 -107°; C7-C8-O10-H18 -179° | 1.06 |
| 4 | C3-C4-C6-C7 -66°; C4-C6-C7-C8 176°; C6-C7-C8-O9 -99°; C7-C8-O10-H18 -178° | 1.08 |
| 5 | C3-C4-C6-C7 63°; C4-C6-C7-C8 62°; C6-C7-C8-O9 -113°; C7-C8-O10-H18 -177° | 1.14 |

18
CC#CC(=S)CCC(=O)O conformer 1, 0.00 kcal/mol
C 1.52 2.42 -2.31
C 0.55 1.94 -1.34
C -0.29 1.57 -0.55
C -1.24 1.10 0.40
S -2.74 1.73 0.48
C -0.77 -0.01 1.30
C -0.57 -1.30 0.49
C 0.03 -2.39 1.32
O 0.49 -2.27 2.43
O 0.03 -3.57 0.67
H 1.15 2.25 -3.33
H 1.67 3.49 -2.19
H 2.47 1.92 -2.20
H 0.18 0.27 1.75
H -1.50 -0.17 2.09
H -1.52 -1.65 0.09
H 0.09 -1.13 -0.36
H 0.45 -4.21 1.25

18
CC#CC(=S)CCC(=O)O conformer 2, 0.64 kcal/mol
C -2.91 1.25 0.61
C -1.95 0.20 0.34
C -1.17 -0.71 0.13
C -0.22 -1.73 -0.12
S -0.41 -3.23 0.50
C 0.94 -1.37 -1.02
C 1.40 0.07 -0.90
C 1.92 0.39 0.47
O 2.17 -0.41 1.34
O 2.11 1.72 0.64
H -3.83 1.08 0.05
H -3.17 1.27 1.67
H -2.52 2.23 0.33
H 1.75 -2.07 -0.80
H 0.62 -1.55 -2.05
H 2.21 0.26 -1.61
H 0.61 0.77 -1.14
H 2.46 1.83 1.53

18
CC#CC(=S)CCC(=O)O conformer 3, 1.06 kcal/mol
C 3.45 -1.18 0.78
C 2.08 -1.28 0.31
C 0.94 -1.39 -0.08
C -0.41 -1.47 -0.54
S -1.20 -2.89 -0.65
C -1.05 -0.15 -0.89
C -1.22 0.72 0.36
C -1.80 2.06 0.00
O -1.20 3.10 -0.00
O -3.09 1.97 -0.35
H 4.13 -1.62 0.05
H 3.57 -1.73 1.71
H 3.74 -0.15 0.94
H -2.02 -0.34 -1.35
H -0.41 0.37 -1.60
H -0.26 0.89 0.84
H -1.89 0.22 1.06
H -3.38 2.86 -0.59

18
CC#CC(=S)CCC(=O)O conformer 4, 1.08 kcal/mol
C -3.63 -0.48 0.72
C -2.19 -0.55 0.97
C -1.01 -0.62 1.20
C 0.40 -0.67 1.42
S 1.06 -1.72 2.48
C 1.22 0.28 0.60
C 1.15 -0.09 -0.89
C 1.91 0.92 -1.71
O 1.42 1.84 -2.31
O 3.24 0.71 -1.66
H -4.18 -1.00 1.51
H -3.96 0.55 0.68
H -3.86 -0.96 -0.23
H 2.25 0.25 0.94
H 0.83 1.29 0.73
H 1.59 -1.08 -1.04
H 0.12 -0.09 -1.23
H 3.65 1.41 -2.18